Calculated conformers of C#C[C@H]1C[C@H]([C@@](C)(/N=C/c2cccs2)C(=O)OCP(C)C)[C@]1(F)Cl (gas phase, atoms numbered as in the SMILES, hydrogens last, ±0.004 eV)

conformer: shape | relative energy (eV)
- 1: C4-C5-C6-C7 -179°; C5-C6-N8-C9 -134°; N8-C9-C10-C11 180°; C5-C6-C15-O16 21°; C6-C15-O17-C18 179° | 0.000
- 2: C4-C5-C6-C7 -180°; C5-C6-N8-C9 -134°; N8-C9-C10-C11 -179°; C5-C6-C15-O16 18°; C6-C15-O17-C18 173° | 0.067
- 3: C4-C5-C6-C7 -179°; C5-C6-N8-C9 -133°; N8-C9-C10-C11 3°; C5-C6-C15-O16 19°; C6-C15-O17-C18 178° | 0.079
- 4: C4-C5-C6-C7 -179°; C5-C6-N8-C9 -167°; N8-C9-C10-C11 -180°; C5-C6-C15-O16 -161°; C6-C15-O17-C18 177° | 0.117
- 5: C4-C5-C6-C7 -168°; C5-C6-N8-C9 -165°; N8-C9-C10-C11 -4°; C5-C6-C15-O16 -164°; C6-C15-O17-C18 177° | 0.154